Vibrations (calculated, gas phase, harmonic):

NN[C@@H]1C[C@@H](COc2csc(C(=O)O)n2)CN[C@H]1O, C10H16N4O4S

Frequencies (harmonic, cm-1): 17, 33, 54, 77, 100, 133, 137, 143, 174, 194, 205, 221, 239, 242, 278, 289, 314, 338, 379, 384, 421, 444, 467, 505, 525, 530, 550, 610, 627, 682, 718, 725, 738, 755, 788, 802, 832, 844, 888, 893, 899, 923, 961, 975, 990, 1021, 1044, 1057, 1062, 1107, 1112, 1134, 1145, 1154, 1168, 1199, 1203, 1215, 1257, 1262, 1278, 1290, 1301, 1318, 1343, 1354, 1362, 1371, 1377, 1393, 1400, 1403, 1429, 1451, 1472, 1483, 1501, 1507, 1510, 1519, 1574, 1663, 1804, 2993, 3016, 3041, 3054, 3058, 3080, 3088, 3095, 3114, 3269, 3452, 3470, 3496, 3531, 3553, 3831
Zero-point energy: 177.9 kcal/mol
Entropy at 298.15 K (vibrations below 60 cm^-1 counted as 60): 568.7 J/(mol K)
Rotational constants (GHz): 0.603, 0.213, 0.170

NN[C@@H]1C[C@@H](CS(N)(=O)=O)[C@@H](C(F)F)[C@@H]1O, C7H15F2N3O3S

Frequencies (harmonic, cm-1): 41, 46, 68, 90, 101, 130, 149, 169, 179, 209, 220, 247, 275, 300, 321, 351, 360, 375, 414, 421, 481, 498, 546, 578, 594, 635, 646, 670, 707, 771, 786, 806, 829, 855, 902, 908, 935, 962, 1013, 1025, 1034, 1068, 1079, 1096, 1102, 1120, 1151, 1170, 1178, 1187, 1208, 1228, 1260, 1274, 1292, 1306, 1315, 1331, 1350, 1370, 1383, 1399, 1406, 1408, 1420, 1436, 1467, 1479, 1490, 1516, 1593, 1669, 3050, 3068, 3070, 3084, 3092, 3098, 3106, 3130, 3139, 3460, 3494, 3537, 3579, 3626, 3650
Zero-point energy: 158.1 kcal/mol
Entropy at 298.15 K (vibrations below 60 cm^-1 counted as 60): 537.0 J/(mol K)
Rotational constants (GHz): 0.749, 0.307, 0.262

NN[C@@H]1C[C@@H](CS(N)(=O)=O)[C@H](C(F)F)[C@@H]1O, C7H15F2N3O3S

Frequencies (harmonic, cm-1): 38, 49, 60, 82, 98, 106, 146, 157, 172, 210, 220, 256, 267, 285, 329, 350, 353, 403, 406, 457, 487, 496, 510, 566, 578, 600, 608, 655, 689, 736, 753, 841, 855, 874, 897, 912, 948, 972, 986, 1045, 1081, 1087, 1093, 1099, 1113, 1152, 1165, 1167, 1181, 1186, 1215, 1234, 1265, 1271, 1287, 1302, 1314, 1327, 1347, 1357, 1385, 1388, 1393, 1399, 1402, 1431, 1453, 1456, 1496, 1503, 1596, 1688, 3000, 3044, 3047, 3065, 3072, 3100, 3128, 3131, 3132, 3439, 3528, 3542, 3565, 3639, 3672
Zero-point energy: 157.8 kcal/mol
Entropy at 298.15 K (vibrations below 60 cm^-1 counted as 60): 542.4 J/(mol K)
Rotational constants (GHz): 0.596, 0.375, 0.270